**Conformers, computed (gas phase, atoms numbered as in the SMILES, hydrogens last, from a machine-learned potential, ±0.004 eV)**

**CC/C=C\[C@H]1C[C@H]1CC**

conformer: shape | relative energy (eV)
- 1: C1-C2-C3-C4 -121°; C3-C4-C5-C6 154°; C6-C7-C8-C9 152° | 0.000
- 2: C1-C2-C3-C4 -116°; C3-C4-C5-C6 -152°; C6-C7-C8-C9 -87° | 0.051
- 3: C1-C2-C3-C4 -115°; C3-C4-C5-C6 70°; C6-C7-C8-C9 159° | 0.058
- 4: C1-C2-C3-C4 113°; C3-C4-C5-C6 63°; C6-C7-C8-C9 159° | 0.063
- 5: C1-C2-C3-C4 121°; C3-C4-C5-C6 57°; C6-C7-C8-C9 -85° | 0.063

**CN[C@]12CCCC[C@]1(NO)CCCS2**

- 1: C1-N2-C3-C4 -49°; C7-C8-N9-O10 -49°; C8-N9-O10-H28 -125°; N2 on C3 axial; S14 on C3 equatorial; N9 on C8 axial; C11 on C8 equatorial; N2 on C3 axial; C4 on C3 equatorial; C7 on C8 equatorial; N9 on C8 axial | 0.000
- 2: C1-N2-C3-C4 -56°; C7-C8-N9-O10 -72°; C8-N9-O10-H28 121° | 0.031
- 3: C1-N2-C3-C4 -52°; C7-C8-N9-O10 -44°; C8-N9-O10-H28 -127° | 0.152
- 4: C1-N2-C3-C4 -55°; C7-C8-N9-O10 64°; C8-N9-O10-H28 112° | 0.178
- 5: C1-N2-C3-C4 -143°; C7-C8-N9-O10 47°; C8-N9-O10-H28 -124°; N2 on C3 axial; S14 on C3 equatorial; N9 on C8 axial; C11 on C8 equatorial; N2 on C3 axial; C4 on C3 equatorial; C7 on C8 equatorial; N9 on C8 axial | 0.256

**CN[C@]12CCCC[C@@]1(NO)CCCS2**

- 1: C1-N2-C3-C4 -61°; C7-C8-N9-O10 69°; C8-N9-O10-H28 -122°; N2 on C3 axial; S14 on C3 equatorial; N9 on C8 equatorial; C11 on C8 axial; N2 on C3 equatorial; C4 on C3 axial; C7 on C8 equatorial; N9 on C8 axial | 0.000
- 2: C1-N2-C3-C4 -50°; C7-C8-N9-O10 -179°; C8-N9-O10-H28 37°; N2 on C3 axial; S14 on C3 equatorial; N9 on C8 equatorial; C11 on C8 axial; N2 on C3 equatorial; C4 on C3 axial; C7 on C8 equatorial; N9 on C8 axial | 0.219
- 3: C1-N2-C3-C4 -56°; C7-C8-N9-O10 72°; C8-N9-O10-H28 -126° | 0.262
- 4: C1-N2-C3-C4 179°; C7-C8-N9-O10 76°; C8-N9-O10-H28 -126°; N2 on C3 axial; S14 on C3 equatorial; N9 on C8 equatorial; C11 on C8 axial; N2 on C3 equatorial; C4 on C3 axial; C7 on C8 equatorial; N9 on C8 axial | 0.296
- 5: C1-N2-C3-C4 -55°; C7-C8-N9-O10 58°; C8-N9-O10-H28 121° | 0.311

**COC/C=C/OCOc1ccccc1**

- 1: C1-O2-C3-C4 -176°; O2-C3-C4-C5 -117°; C4-C5-O6-C7 8°; C5-O6-C7-O8 -71°; O6-C7-O8-C9 -73° | 0.000
- 2: C1-O2-C3-C4 70°; O2-C3-C4-C5 -117°; C4-C5-O6-C7 177°; C5-O6-C7-O8 -65°; O6-C7-O8-C9 -73° | 0.007
- 3: C1-O2-C3-C4 -177°; O2-C3-C4-C5 0°; C4-C5-O6-C7 8°; C5-O6-C7-O8 -70°; O6-C7-O8-C9 -72° | 0.012
- 4: C1-O2-C3-C4 179°; O2-C3-C4-C5 -1°; C4-C5-O6-C7 166°; C5-O6-C7-O8 -66°; O6-C7-O8-C9 -73° | 0.030

**COC/C=C\OCOc1ccccc1**

- 1: C1-O2-C3-C4 71°; O2-C3-C4-C5 -127°; C4-C5-O6-C7 145°; C5-O6-C7-O8 -66°; O6-C7-O8-C9 -66° | 0.000
- 2: C1-O2-C3-C4 -71°; O2-C3-C4-C5 111°; C4-C5-O6-C7 164°; C5-O6-C7-O8 -66°; O6-C7-O8-C9 -72° | 0.052
- 3: C1-O2-C3-C4 -72°; O2-C3-C4-C5 109°; C4-C5-O6-C7 166°; C5-O6-C7-O8 -66°; O6-C7-O8-C9 -73° | 0.052
- 4: C1-O2-C3-C4 179°; O2-C3-C4-C5 -136°; C4-C5-O6-C7 152°; C5-O6-C7-O8 -68°; O6-C7-O8-C9 -72° | 0.069
- 5: C1-O2-C3-C4 177°; O2-C3-C4-C5 134°; C4-C5-O6-C7 179°; C5-O6-C7-O8 -68°; O6-C7-O8-C9 -73° | 0.075

**N/C(C=O)=C/[C@H]1CC[C@H](OC(=O)c2ccccn2)C1**

- 1: H20-N1-C2-C3 19°; N1-C2-C3-O4 -7°; C2-C5-C6-C7 120°; C8-C9-O10-C11 165°; C9-O10-C11-O12 -3° | 0.000
- 2: H20-N1-C2-C3 19°; N1-C2-C3-O4 -7°; C2-C5-C6-C7 126°; C8-C9-O10-C11 166°; C9-O10-C11-O12 -2° | 0.001
- 3: H20-N1-C2-C3 151°; N1-C2-C3-O4 -6°; C2-C5-C6-C7 123°; C8-C9-O10-C11 164°; C9-O10-C11-O12 -2° | 0.001
- 4: H20-N1-C2-C3 -153°; N1-C2-C3-O4 7°; C2-C5-C6-C7 122°; C8-C9-O10-C11 164°; C9-O10-C11-O12 -4° | 0.002
- 5: H20-N1-C2-C3 152°; N1-C2-C3-O4 -7°; C2-C5-C6-C7 125°; C8-C9-O10-C11 80°; C9-O10-C11-O12 0° | 0.074